Geometry (computed, gas phase, Å, at the energy minimum)

N#C[C@@]1(NS(=O)(=O)C2(/C=N/O)CC2)CCC[C@]1(Cl)OB(O)O, C10H15BClN3O6S:

37
N#C[C@@]1(NS(=O)(=O)C2(/C=N/O)CC2)CCC[C@]1(Cl)OB(O)O
N -1.3291 -3.9561 0.0650
C -0.9872 -2.8690 0.2579
C -0.5282 -1.4874 0.4774
N 0.0012 -0.9004 -0.7511
S -0.9062 -0.4588 -2.0492
O -2.2151 -1.0189 -1.9661
O -0.0560 -0.6927 -3.1717
C -1.0573 1.2897 -1.8696
C 0.2409 1.9675 -1.6731
N 0.3488 2.8594 -0.7705
O 1.6389 3.3976 -0.7654
C -2.3277 1.8614 -1.3091
C -2.0884 1.9194 -2.7836
C -1.5688 -0.5894 1.1452
C -0.7525 0.5515 1.7879
C 0.7123 0.0761 1.8354
C 0.6579 -1.4074 1.4811
Cl 0.2216 -2.3560 2.9442
O 1.7829 -1.9619 0.8872
B 3.0432 -1.9378 1.4498
O 4.0296 -2.6572 0.8553
O 3.2939 -1.1911 2.5530
H 0.8553 -1.3422 -1.0667
H 1.0794 1.7009 -2.3111
H 1.5913 4.0546 -0.0671
H -2.2143 2.7628 -0.7278
H -3.0726 1.1575 -0.9737
H -2.6604 1.2498 -3.4082
H -1.8019 2.8604 -3.2272
H -2.3130 -0.2566 0.4304
H -2.0800 -1.1812 1.9005
H -0.8253 1.4647 1.2014
H -1.1314 0.7643 2.7845
H 1.3075 0.5760 1.0722
H 1.1915 0.2225 2.7967
H 3.7176 -3.1859 0.1200
H 4.2016 -1.2856 2.8459

Rotational constants (GHz): 0.357, 0.196, 0.169

N#C[C@@]1(NS(=O)(=O)C2(/C=N\O)CC2)CCC[C@@]1(Cl)OB(O)O, C10H15BClN3O6S:

37
N#C[C@@]1(NS(=O)(=O)C2(/C=N\O)CC2)CCC[C@@]1(Cl)OB(O)O
N 0.4403 1.3577 1.8230
C 0.6139 0.6428 0.9303
C 0.8336 -0.2437 -0.2406
N -0.4107 -0.5476 -0.9141
S -1.2898 0.5255 -1.7722
O -2.3772 -0.2454 -2.2966
O -0.4022 1.2358 -2.6305
C -2.0002 1.6715 -0.6411
C -2.7308 1.0881 0.5196
N -3.9113 0.5873 0.5334
O -4.5762 0.4862 -0.6647
C -2.5396 2.9294 -1.2958
C -1.3064 2.9932 -0.4563
C 1.9586 0.3345 -1.1063
C 3.2563 -0.0531 -0.3574
C 2.8691 -1.0873 0.7191
C 1.4730 -1.5450 0.3190
Cl 1.6043 -2.7319 -1.0231
O 0.6398 -2.0506 1.3044
B 0.9915 -3.0760 2.1617
O 2.2369 -3.6089 2.1188
O 0.0701 -3.5229 3.0511
H -0.9863 -1.2416 -0.4533
H -2.2549 1.1343 1.4914
H -3.9272 0.4461 -1.3884
H -2.4196 3.0156 -2.3652
H -3.4716 3.2918 -0.8901
H -0.3669 3.1305 -0.9689
H -1.3712 3.4103 0.5373
H 1.8474 1.4048 -1.2470
H 1.8972 -0.1393 -2.0818
H 3.9733 -0.4731 -1.0578
H 3.7184 0.8161 0.1039
H 3.5506 -1.9266 0.7887
H 2.7937 -0.6241 1.7034
H 2.3447 -4.3166 2.7561
H -0.7706 -3.0678 2.9901

Rotational constants (GHz): 0.412, 0.180, 0.162

N#Cc1cccc2cc(CN)[nH]c12, C10H9N3:

22
N#Cc1cccc2cc(CN)[nH]c12
N -2.5291 1.3186 2.8297
C -2.2868 1.1388 1.7104
C -1.9294 0.8884 0.3496
C -2.7481 1.2593 -0.7129
C -2.3654 0.9971 -2.0334
C -1.1648 0.3665 -2.3237
C -0.3231 -0.0175 -1.2748
C 0.9568 -0.6586 -1.1948
C 1.2693 -0.7641 0.1326
C 2.4401 -1.3806 0.8205
N 2.7846 -0.5972 2.0065
N 0.2514 -0.2244 0.8876
C -0.7222 0.2461 0.0546
H -3.6861 1.7526 -0.5051
H -3.0223 1.2952 -2.8372
H -0.8837 0.1752 -3.3499
H 1.5638 -1.0032 -2.0142
H 2.1690 -2.3819 1.1601
H 3.2500 -1.4923 0.0948
H 3.2137 0.2787 1.7378
H 3.4532 -1.0950 2.5772
H 0.3092 -0.1016 1.8845

Rotational constants (GHz): 1.243, 0.649, 0.433

CC(C)c1cc(C(F)F)n(B(O)O/C(=N/O)C(=O)CC(N)=O)n1, C11H15BF2N4O5:

38
CC(C)c1cc(C(F)F)n(B(O)O/C(=N/O)C(=O)CC(N)=O)n1
C 0.9526 1.4970 -2.8515
C 0.3764 0.1464 -3.2504
C 1.4806 -0.7950 -3.7370
C -0.3905 -0.5071 -2.1405
C -1.3536 -1.5411 -2.2764
C -1.7323 -1.8419 -1.0011
C -2.6892 -2.8904 -0.5354
F -3.3647 -3.3609 -1.6120
F -2.0061 -3.9363 -0.0013
N -1.0303 -1.0270 -0.1524
B -1.0776 -0.9442 1.2987
O -2.0216 -1.6197 1.9665
O -0.1062 -0.1402 1.8539
C 0.0461 0.1152 3.1762
N -0.7422 -0.4365 4.0261
O -0.5705 -0.1750 5.3499
C 1.1838 1.0342 3.4726
O 1.4429 1.3053 4.6322
C 1.9528 1.5880 2.3091
C 1.1671 2.7449 1.6736
N 0.5896 2.4744 0.4860
O 1.1136 3.8219 2.2324
N -0.1989 -0.2040 -0.8687
H 1.6726 1.3886 -2.0416
H 1.4649 1.9471 -3.7008
H 0.1722 2.1814 -2.5219
H -0.3274 0.2955 -4.0735
H 2.0001 -0.3613 -4.5907
H 1.0774 -1.7620 -4.0348
H 2.2069 -0.9611 -2.9410
H -1.7165 -1.9961 -3.1804
H -3.4040 -2.5443 0.2049
H -1.9202 -1.4778 2.9235
H 0.1959 0.4330 5.4284
H 2.8780 2.0039 2.6967
H 2.1479 0.8019 1.5831
H 0.0331 3.2073 0.0822
H 0.4973 1.5363 0.1153

Rotational constants (GHz): 0.320, 0.182, 0.124